Calculated bond dissociation enthalpies (isolated molecules, 298.15 K, some bonds left out, ±0.5 kcal/mol)

**OCNC(=S)NF**

| bond | radicals formed | bond dissociation enthalpy (kcal/mol) |
| --- | --- | --- |
| O-H | [O]CNC(=S)NF + hydrogen atom ([H]) | 107.9 |
| N-H | OC[N]C(=S)NF + hydrogen atom ([H]) | 105.6 |
| C-H | O[CH]NC(=S)NF + hydrogen atom ([H]) | 95.8 |
| C-O | hydroxyl radical ([OH]) + [CH2]NC(=S)NF | 92.5 |
| C-N | [CH2]O + [NH]C(=S)NF | 87.8 |
| N-H | OCNC(=S)[N]F + hydrogen atom ([H]) | 86.8 |
| C-N | OCN[C]=S + [NH]F | 79.0 |
| F-N | [NH]C(=S)NCO + fluorine atom ([F]) | 60.1 |

**CN(C)C1(O)CCC(NN)C1**

| bond | radicals formed | bond dissociation enthalpy (kcal/mol) |
| --- | --- | --- |
| O-H | CN(C)C1([O])CCC(NN)C1 + hydrogen atom ([H]) | 106.1 |
| C-H | CN(C)C1(O)[CH]C(NN)CC1 + hydrogen atom ([H]) | 101.1 |
| C-H | CN(C)C1(O)C[CH]C(NN)C1 + hydrogen atom ([H]) | 97.7 |
| C-H | CN(C)C1(O)[CH]CC(NN)C1 + hydrogen atom ([H]) | 97.4 |
| C-H | [CH2]N(C)C1(O)CCC(NN)C1 + hydrogen atom ([H]) | 95.7 |
| C-O | CN(C)[C]1CCC(NN)C1 + hydroxyl radical ([OH]) | 93.6 |
| C-H | CN(C)C1(O)CC[C](NN)C1 + hydrogen atom ([H]) | 93.2 |
| N-H | CN(C)C1(O)CCC(N[NH])C1 + hydrogen atom ([H]) | 82.9 |
| C-N | C[N]C + NNC1CC[C](O)C1 | 81.4 |
| N-H | CN(C)C1(O)CCC([N]N)C1 + hydrogen atom ([H]) | 79.1 |
| C-N | methyl radical ([CH3]) + C[N]C1(O)CCC(NN)C1 | 77.4 |
| C-N | CN(C)C1(O)C[CH]CC1 + [NH]N | 67.1 |
| N-N | CN(C)C1(O)CCC([NH])C1 + amino radical ([NH2]) | 65.6 |